Computed enthalpies of homolysis of CCC1CCC(F)C1 (gas phase, 298.15 K, from a machine-learned potential, ±1.9 kJ/mol)

bond: radicals formed, enthalpy of homolysis (kJ/mol)
C-C: [CH3] + [CH2]C1CCC(F)C1, 373.6
C-C: [CH2]C + FC1C[CH]CC1, 358.4
C-F: CCC1C[CH]CC1 + [F], 471.8
C-H: [CH2]CC1CCC(F)C1 + [H], 424.0
C-H: C[CH]C1CCC(F)C1 + [H], 414.6
C-H: CC[C]1CCC(F)C1 + [H], 399.2
C-H: CCC1[CH]CC(F)C1 + [H], 406.6
C-H: CCC1C[CH]C(F)C1 + [H], 411.0
C-H: CCC1CC[C](F)C1 + [H], 412.2
C-H: CCC1[CH]C(F)CC1 + [H], 408.8